Calculated weakest bonds (gas phase, 298.15 K, machine-learned potential, ±0.4 kcal/mol):

molecule: weakest bond; bond dissociation enthalpy (kcal/mol)
C=CCCOO: O-O; 44.4